Distorted molecules, calculated positions (Å) and forces (eV/Å, ±0.009). Atoms in the order of the SMILES, hydrogens last

## C[Si](C)(C)CC(=O)C[C@H](O)C(F)F

Energy above the relaxed shape: 6.18 eV

atom	x (Å)	y (Å)	z (Å)	Fx (eV/Å)	Fy (eV/Å)	Fz (eV/Å)
C1	-2.80	0.43	2.24	2.70	4.62	1.12
Si2	-1.90	0.16	0.72	2.63	2.39	-1.72
C3	-0.97	1.75	0.17	-0.66	0.60	7.69
C4	-2.96	-0.21	-0.73	1.43	0.21	-1.48
C5	-0.49	-1.03	1.00	-4.48	-5.42	-2.47
C6	0.38	-1.36	-0.18	7.38	11.74	20.11
O7	0.07	-1.76	-1.09	-5.98	-9.21	-19.31
C8	1.80	-0.53	0.09	-3.56	-0.60	-1.75
C9	2.39	-0.36	-1.20	5.09	2.24	-5.91
O10	2.87	-1.53	-1.93	-4.76	-2.07	0.54
C11	3.82	0.43	-1.25	-4.84	0.47	5.76
F12	4.48	-0.14	-0.18	0.75	0.82	-1.22
F13	3.41	1.75	-0.80	1.15	-1.22	-0.59
H14	-3.53	1.19	2.10	-0.69	1.12	-0.73
H15	-2.23	0.91	3.12	-0.54	-1.47	-1.11
H16	-3.40	-0.32	2.44	-2.51	-4.33	1.86
H17	-0.37	1.71	-0.59	3.26	-0.67	-4.56
H18	-0.17	2.18	1.10	-2.17	-1.31	-2.28
H19	-1.60	2.59	0.06	-0.99	0.98	-0.26
H20	-2.24	-0.40	-1.64	-1.48	-0.11	1.77
H21	-3.47	-1.10	-0.36	-0.75	-0.05	-1.04
H22	-3.55	0.69	-1.05	0.06	-1.16	0.62
H23	-0.11	-1.00	1.93	1.80	0.45	2.77
H24	-1.16	-2.16	1.05	1.39	2.89	0.11
H25	1.58	0.37	0.61	-0.50	0.95	-0.02
H26	2.39	-1.04	0.70	2.48	-2.49	2.47
H27	1.87	0.25	-1.97	-0.71	-0.39	0.92
H28	1.94	-2.04	-2.10	3.42	1.40	0.32
H29	4.40	0.60	-2.09	1.05	-0.35	-1.62

Bond to hydrogen, length, relaxed length, force on H away from its neighbour:
C1–H14 1.06 1.10 1.37
C1–H15 1.15 1.09 -1.73
C1–H16 0.98 1.09 5.22
C3–H17 0.97 1.09 5.62
C3–H18 1.30 1.08 -3.40
C3–H19 1.06 1.09 1.40
C4–H20 1.18 1.10 -2.26
C4–H21 1.09 1.08 0.04
C4–H22 1.12 1.09 -1.14
C5–H23 1.01 1.09 3.26
C5–H24 1.31 1.09 -3.19
C8–H25 1.06 1.09 0.90
C8–H26 0.99 1.10 4.28
C9–H27 1.11 1.10 -0.52
O10–H28 1.07 0.96 -3.68
C11–H29 1.03 1.08 1.85

## CN(C)/C(=C\C(F)F)C1CC1

Energy above the relaxed shape: 0.44 eV

atom	x (Å)	y (Å)	z (Å)	Fx (eV/Å)	Fy (eV/Å)	Fz (eV/Å)
C1	1.09	1.47	-1.10	-1.69	1.09	0.33
N2	0.94	0.06	-0.73	0.51	0.66	-1.86
C3	0.99	-0.75	-1.99	-3.41	0.11	1.35
C4	-0.14	-0.23	0.11	1.10	-2.28	1.70
C5	0.00	-1.35	0.91	-1.28	1.49	-1.25
C6	1.19	-2.20	0.91	0.38	-0.62	1.06
F7	1.06	-3.33	0.15	-0.18	0.00	0.00
F8	1.41	-2.65	2.21	-0.07	0.25	-0.83
C9	-1.29	0.67	0.20	0.21	0.23	-0.15
C10	-2.23	0.63	1.35	-0.47	0.61	-0.32
C11	-1.29	1.81	1.17	1.30	-0.58	2.09
H12	2.01	1.63	-1.64	0.49	-0.15	-0.28
H13	0.24	1.92	-1.72	0.99	-0.91	0.49
H14	1.10	2.11	-0.20	0.21	-0.41	-0.17
H15	0.86	-1.81	-1.77	0.23	-0.06	0.07
H16	0.14	-0.46	-2.66	0.33	-0.17	0.45
H17	1.83	-0.56	-2.54	2.48	0.42	-0.98
H18	-0.85	-1.71	1.48	0.14	-0.01	0.05
H19	2.08	-1.70	0.56	0.30	0.27	-0.02
H20	-1.67	0.96	-0.75	-0.44	-0.10	-0.48
H21	-3.27	0.82	1.09	0.17	-0.23	0.29
H22	-2.03	-0.06	2.17	-0.08	0.27	-0.22
H23	-1.65	2.79	0.91	-0.36	0.19	-0.35
H24	-0.46	1.85	1.92	-0.83	-0.08	-0.97

Bond to hydrogen, length, relaxed length, force on H away from its neighbour:
C1–H12 1.08 1.09 0.54
C1–H13 1.14 1.09 -1.36
C1–H14 1.10 1.09 -0.37
C3–H15 1.09 1.08 0.05
C3–H16 1.12 1.10 -0.56
C3–H17 1.02 1.09 2.64
C5–H18 1.08 1.08 -0.08
C6–H19 1.08 1.08 0.38
C9–H20 1.06 1.09 0.56
C10–H21 1.09 1.08 -0.27
C10–H22 1.09 1.08 -0.35
C11–H23 1.08 1.07 0.38
C11–H24 1.12 1.08 -1.27

## C=C(C)CC(=O)/C=C(/O)NC(C)=O

Energy above the relaxed shape: 1.74 eV

atom	x (Å)	y (Å)	z (Å)	Fx (eV/Å)	Fy (eV/Å)	Fz (eV/Å)
C1	0.31	-2.46	-2.83	2.76	-2.74	-1.15
C2	-0.01	-2.51	-1.55	-0.47	0.68	0.84
C3	0.83	-3.15	-0.49	-0.64	-2.06	-2.57
C4	-1.24	-1.76	-1.10	1.00	-1.49	3.16
C5	-0.88	-0.52	-0.24	-0.34	-3.29	-3.24
O6	-0.92	-0.61	0.94	-0.41	-0.28	4.62
C7	-0.39	0.54	-0.95	0.96	4.21	-3.49
C8	-0.04	1.73	-0.34	0.41	0.49	0.88
O9	0.42	2.83	-0.97	-2.04	-6.33	-4.57
N10	-0.11	1.82	1.07	1.24	3.27	-2.85
C11	0.31	2.94	1.77	-1.12	-3.06	1.32
C12	0.25	2.71	3.27	-0.38	4.71	-0.61
O13	0.69	3.95	1.26	0.71	1.99	-0.56
H14	1.24	-3.13	-3.14	-1.89	1.68	0.33
H15	-0.32	-2.07	-3.59	-0.19	0.43	-0.35
H16	0.29	-3.86	0.13	-0.14	-0.38	-0.20
H17	1.08	-2.41	0.14	1.27	2.80	2.56
H18	1.75	-3.58	-0.91	-0.47	-0.01	0.22
H19	-1.80	-2.48	-0.43	0.15	0.93	-0.62
H20	-1.79	-1.48	-1.91	-1.60	0.64	-2.10
H21	-0.40	0.58	-2.10	0.13	-0.29	2.00
H22	0.60	3.47	-0.40	1.29	4.63	4.40
H23	-0.35	1.00	1.50	-0.87	-2.56	1.48
H24	-0.26	1.87	3.58	-1.04	-1.91	0.49
H25	1.27	2.72	3.60	0.40	0.01	0.50
H26	-0.30	3.68	3.67	1.28	-2.06	-0.48

Bond to hydrogen, length, relaxed length, force on H away from its neighbour:
C1–H14 1.19 1.07 -2.51
C1–H15 1.06 1.08 0.52
C3–H16 1.09 1.10 0.20
C3–H17 1.00 1.08 3.99
C3–H18 1.10 1.09 -0.47
C4–H19 1.13 1.09 -1.03
C4–H20 1.02 1.09 2.71
C7–H21 1.15 1.08 -2.01
O9–H22 0.88 0.99 6.51
N10–H23 0.96 1.02 3.08
C12–H24 1.03 1.09 2.22
C12–H25 1.07 1.08 0.53
C12–H26 1.18 1.08 -2.44

## COC[C@H](CCCO)OC(C)=O

Energy above the relaxed shape: 0.37 eV

atom	x (Å)	y (Å)	z (Å)	Fx (eV/Å)	Fy (eV/Å)	Fz (eV/Å)
C1	2.67	0.44	1.65	0.03	1.36	0.82
O2	1.53	-0.12	2.21	-1.90	-0.38	0.16
C3	0.29	0.55	1.89	2.03	1.81	1.30
C4	-0.20	0.32	0.51	0.11	-1.39	0.58
C5	-1.47	1.02	0.26	-1.11	1.16	-1.28
C6	-2.05	0.76	-1.15	-0.26	-0.85	0.77
C7	-1.10	1.02	-2.28	-0.37	0.90	0.27
O8	-0.66	2.41	-2.15	-0.27	-0.90	-0.24
O9	-0.43	-1.14	0.41	-0.45	1.84	0.17
C10	0.52	-1.81	-0.23	-1.83	-2.46	1.11
C11	0.25	-3.28	-0.07	-0.48	0.11	0.57
O12	1.43	-1.37	-0.81	2.44	1.53	-1.59
H13	3.50	-0.13	2.05	0.18	0.06	-0.16
H14	2.64	0.40	0.58	0.19	-0.08	-0.71
H15	2.74	1.51	1.98	0.23	-0.69	-0.34
H16	-0.43	0.26	2.65	-0.16	-0.41	-0.07
H17	0.44	1.68	2.06	-0.19	-1.34	-0.38
H18	0.55	0.62	-0.20	0.40	-0.05	-0.46
H19	-2.21	0.77	1.00	-0.12	-0.07	0.24
H20	-1.29	2.11	0.31	0.08	-0.31	0.26
H21	-2.97	1.34	-1.28	0.25	-0.10	0.02
H22	-2.33	-0.32	-1.15	0.02	0.51	-0.30
H23	-1.63	0.84	-3.21	0.08	0.30	-0.20
H24	-0.26	0.35	-2.25	0.55	-0.24	0.07
H25	-0.05	2.59	-2.86	0.05	0.02	-0.05
H26	0.89	-3.84	-0.71	0.33	-0.35	-0.45
H27	0.46	-3.55	0.97	0.00	0.00	-0.05
H28	-0.80	-3.50	-0.24	0.20	0.02	-0.06

Bond to hydrogen, length, relaxed length, force on H away from its neighbour:
C1–H13 1.08 1.09 0.05
C1–H14 1.07 1.08 0.71
C1–H15 1.12 1.09 -0.74
C3–H16 1.09 1.09 0.17
C3–H17 1.15 1.10 -1.39
C4–H18 1.08 1.08 0.57
C5–H19 1.08 1.09 0.26
C5–H20 1.11 1.09 -0.28
C6–H21 1.10 1.09 -0.27
C6–H22 1.12 1.09 -0.50
C7–H23 1.09 1.09 0.08
C7–H24 1.07 1.09 0.58
O8–H25 0.95 0.95 0.07
C11–H26 1.06 1.08 0.65
C11–H27 1.09 1.09 -0.05
C11–H28 1.09 1.09 -0.19

## C#C/C=C(/O)C[S@](C)=O

Energy above the relaxed shape: 4.86 eV

atom	x (Å)	y (Å)	z (Å)	Fx (eV/Å)	Fy (eV/Å)	Fz (eV/Å)
C1	1.10	-2.04	-2.35	-4.24	0.57	9.08
C2	0.54	-1.91	-1.13	6.07	-0.95	-14.15
C3	0.16	-1.79	0.07	-5.52	3.80	6.40
C4	-0.82	-0.66	0.40	5.34	-11.58	8.02
O5	-1.25	-0.69	1.75	2.23	-6.96	-3.26
C6	-1.13	0.39	-0.25	-1.58	6.19	-11.00
S7	-0.57	2.00	0.40	-1.66	-0.66	-3.61
C8	1.13	1.62	0.33	-0.01	-0.34	5.05
O9	-1.18	1.93	1.71	0.09	0.65	2.69
H10	1.46	-1.89	-3.28	0.83	0.13	-2.16
H11	0.36	-2.63	0.71	-0.34	0.32	0.86
H12	-1.47	0.13	1.94	-1.88	6.54	1.88
H13	-2.21	0.37	-0.55	0.46	0.78	0.62
H14	-0.59	0.21	-1.43	-1.31	0.82	3.07
H15	1.30	0.87	1.22	0.00	0.33	-2.36
H16	1.37	2.49	0.97	1.23	0.34	-1.12
H17	1.53	1.48	-0.65	0.29	0.02	-0.01

Bond to hydrogen, length, relaxed length, force on H away from its neighbour:
C1–H10 1.01 1.06 2.31
C3–H11 1.07 1.08 0.20
O5–H12 0.87 0.98 7.05
C6–H13 1.12 1.08 -0.62
C6–H14 1.31 1.10 -3.42
C8–H15 1.18 1.09 -2.00
C8–H16 1.11 1.09 -0.11
C8–H17 1.07 1.09 0.12

## CC(=O)OCC[N+](C)(C)[O-]

Energy above the relaxed shape: 5.14 eV

atom	x (Å)	y (Å)	z (Å)	Fx (eV/Å)	Fy (eV/Å)	Fz (eV/Å)
C1	-3.00	-1.06	-1.70	4.41	-2.25	-2.75
C2	-1.41	-0.44	-1.88	-11.95	-8.51	4.99
O3	-1.32	0.38	-2.58	3.28	12.41	-10.26
O4	-0.67	-1.05	-1.16	6.27	-3.87	4.71
C5	0.71	-0.63	-1.26	1.02	-1.29	7.58
C6	1.00	0.65	-0.29	-4.36	-2.76	-2.66
N7	1.25	0.17	1.02	-3.65	7.19	4.27
C8	1.57	1.60	1.82	3.37	-1.25	-1.37
C9	0.01	-0.24	1.83	6.65	-4.47	-0.09
O10	2.26	-0.49	1.08	4.68	-4.92	0.52
H11	-3.65	-0.56	-2.37	-0.28	0.27	-0.15
H12	-2.80	-2.17	-2.02	-0.91	1.94	0.69
H13	-3.21	-1.01	-0.70	-1.03	0.02	2.58
H14	1.40	-1.46	-0.81	-1.50	1.43	-1.28
H15	0.92	-0.33	-2.16	1.16	1.17	-5.17
H16	1.89	1.04	-0.66	1.55	1.34	-0.52
H17	0.07	1.26	-0.35	1.05	0.14	0.07
H18	0.91	2.38	1.73	-2.31	1.64	-0.32
H19	2.52	1.92	1.32	-0.66	-0.28	-0.04
H20	1.91	1.48	2.83	-0.47	-0.93	0.64
H21	-0.75	0.27	1.64	-6.26	5.36	-1.33
H22	-0.19	-1.14	1.38	-0.80	-2.89	-1.03
H23	0.19	-0.48	2.84	0.72	0.53	0.93

Bond to hydrogen, length, relaxed length, force on H away from its neighbour:
C1–H11 1.06 1.09 0.39
C1–H12 1.17 1.08 -2.18
C1–H13 1.02 1.09 2.73
C5–H14 1.17 1.08 -2.39
C5–H15 0.97 1.08 5.40
C6–H16 1.04 1.09 2.01
C6–H17 1.11 1.09 -0.80
C8–H18 1.03 1.09 2.76
C8–H19 1.12 1.08 -0.62
C8–H20 1.07 1.09 0.56
C9–H21 0.93 1.09 8.28
C9–H22 1.03 1.08 3.14
C9–H23 1.05 1.08 0.89

## C#C/C(CC=C)=N\O

Energy above the relaxed shape: 5.42 eV

atom	x (Å)	y (Å)	z (Å)	Fx (eV/Å)	Fy (eV/Å)	Fz (eV/Å)
C1	1.81	-0.33	-1.52	13.89	0.61	-4.26
C2	0.75	-0.29	-1.08	2.94	0.26	-1.32
C3	-0.42	-0.10	-0.73	-12.57	1.05	-1.28
C4	-0.69	-0.57	0.61	-3.01	-1.26	0.51
C5	-0.25	0.47	1.61	-0.84	-2.51	-3.22
C6	0.77	0.03	2.27	-0.73	9.09	3.91
N7	-1.48	0.14	-1.63	0.08	-0.85	5.80
O8	-1.17	0.63	-2.78	1.16	1.60	-4.59
H9	3.18	-0.08	-1.83	-5.41	-1.16	1.14
H10	-1.78	-0.63	0.76	0.00	-0.44	-0.37
H11	-0.25	-1.64	0.66	-0.51	1.97	0.73
H12	-0.73	1.45	1.48	0.71	-0.53	0.62
H13	1.07	-0.90	2.42	1.63	-3.95	0.38
H14	0.93	0.99	2.97	1.36	-2.73	-0.49
H15	-1.94	0.90	-3.39	1.29	-1.15	2.44

Bond to hydrogen, length, relaxed length, force on H away from its neighbour:
C1–H9 1.43 1.06 -5.65
C4–H10 1.10 1.09 -0.03
C4–H11 1.16 1.09 -1.98
C5–H12 1.10 1.08 -0.86
C6–H13 0.99 1.07 4.27
C6–H14 1.20 1.08 -2.29
O8–H15 1.02 0.96 -2.74

## NCc1ccc([N+](=O)[O-])[nH]1

Energy above the relaxed shape: 0.24 eV

atom	x (Å)	y (Å)	z (Å)	Fx (eV/Å)	Fy (eV/Å)	Fz (eV/Å)
N1	0.70	-1.45	2.00	-1.72	-1.53	-0.25
C2	-0.70	-1.19	1.47	1.41	0.71	-0.27
C3	-0.55	-0.17	0.35	-0.22	-1.73	1.63
C4	-1.45	0.75	-0.09	-0.17	1.20	-1.06
C5	-0.83	1.40	-1.22	-1.56	0.67	0.76
C6	0.39	0.84	-1.33	1.27	-0.98	-0.10
N7	1.43	1.07	-2.27	-1.39	1.42	-0.90
O8	2.41	0.39	-2.23	1.88	-1.61	0.62
O9	1.25	1.93	-3.11	-0.40	0.46	-0.10
N10	0.58	-0.15	-0.40	-0.99	0.99	-0.38
H11	0.62	-2.29	2.60	0.32	0.76	-0.38
H12	0.98	-0.69	2.57	0.19	0.57	0.51
H13	-1.09	-2.13	1.07	0.07	0.18	0.17
H14	-1.40	-0.78	2.22	0.21	-0.27	-0.23
H15	-2.42	0.99	0.34	0.39	-0.26	-0.17
H16	-1.25	2.21	-1.80	0.30	-0.31	0.04
H17	1.39	-0.70	-0.27	0.42	-0.29	0.10

Bond to hydrogen, length, relaxed length, force on H away from its neighbour:
N1–H11 1.04 1.01 -0.86
N1–H12 0.99 1.02 0.78
C2–H13 1.09 1.08 -0.24
C2–H14 1.10 1.09 -0.39
C4–H15 1.09 1.07 -0.47
C5–H16 1.08 1.07 -0.37
N10–H17 0.99 1.01 0.52